# Acidities (computed, gas phase, 298.15 K, machine-learned potential, ±2 kJ/mol)

## CCCNc1cccc(N(C)C)c1

| ion formed | atom | deprotonation enthalpy (kJ/mol) |
| --- | --- | --- |
| CCC[N-]c1cccc(N(C)C)c1 | N | 1521 |

## C#Cc1ccc2cccc(CO)c2c1

| ion formed | atom | deprotonation enthalpy (kJ/mol) |
| --- | --- | --- |
| C#Cc1ccc2cccc(C[O-])c2c1 | O | 1527 |
| [C-]#Cc1ccc2cccc(CO)c2c1 | C | 1533 |